Heats of reaction, computed (gas phase, 298.15 K, ±0.3 to 0.7 kcal/mol):

{"reaction": "C=CCNC(C)=O + BrBr -> CC(=O)NCC(Br)CBr", "type": "addition of bromine to the C=C bond", "delta_h_kcal_per_mol": -30.6}
{"reaction": "C=CCNC(C)=O + O -> CC(=O)NCCCO", "type": "addition of water to the C=C bond", "delta_h_kcal_per_mol": -10.4}
{"reaction": "O=C(O)CCP(=O)(O)O + C -> CC(=O)O + CCP(=O)(O)O", "type": "exchange of groups with methane", "delta_h_kcal_per_mol": 3.6}
{"reaction": "O=C(O)CCP(=O)(O)O + CO -> COC(=O)CCP(=O)(O)O + O", "type": "esterification with methanol", "delta_h_kcal_per_mol": -6.6}
{"reaction": "OCC(Br)C1CO1 -> OCC=C1CO1 + Br", "type": "loss of hydrogen bromide", "delta_h_kcal_per_mol": 25.5}
{"reaction": "OCC(Br)C1CO1 + C -> CC1CO1 + OCCBr", "type": "exchange of groups with methane", "delta_h_kcal_per_mol": 4.3}
{"reaction": "O=[N+]([O-])CCCl + O -> O=[N+]([O-])CCO + Cl", "type": "exchange of chlorine for hydroxyl", "delta_h_kcal_per_mol": 2.7}
{"reaction": "O=[N+]([O-])CCCl + ClCl -> O=[N+]([O-])C(Cl)CCl + Cl", "type": "chlorination of a saturated carbon", "delta_h_kcal_per_mol": -24.3}
{"reaction": "N#CC1OC1CCO + ClCl -> N#CC1(Cl)OC1CCO + Cl", "type": "chlorination of a saturated carbon", "delta_h_kcal_per_mol": -25.8}
{"reaction": "N#CC1OC1CCO + O -> N#CC(O)C(O)CCO", "type": "opening of the epoxide with water", "delta_h_kcal_per_mol": -24.0}
{"reaction": "CCc1cc(CO)on1 + O[N+](=O)[O-] -> CCc1noc(CO)c1[N+](=O)[O-] + O", "type": "nitration of the aromatic ring with nitric acid", "delta_h_kcal_per_mol": -28.0}
{"reaction": "CCc1cc(CO)on1 + C -> CC + Cc1cc(CO)on1", "type": "exchange of groups with methane", "delta_h_kcal_per_mol": 2.0}
{"reaction": "OCCCCCCBr + N -> NCCCCCCO + Br", "type": "exchange of bromine for amino", "delta_h_kcal_per_mol": 4.1}
{"reaction": "OCCCCCCBr -> O=CCCCCCBr + [H][H]", "type": "loss of hydrogen from the alcohol", "delta_h_kcal_per_mol": 16.5}
{"reaction": "C#CBCC(C)=O + C#N -> C#CBCC(C)(O)C#N", "type": "addition of hydrogen cyanide to the carbonyl group", "delta_h_kcal_per_mol": -10.9}
{"reaction": "C#CBCC(C)=O + ClCl -> C#CBC(Cl)C(C)=O + Cl", "type": "chlorination of a saturated carbon", "delta_h_kcal_per_mol": -25.7}
{"reaction": "C#CN + [H][H] -> C=CN", "type": "hydrogenation of the C#C bond to C=C", "delta_h_kcal_per_mol": -46.0}
{"reaction": "C=CC(C)CCl + ClCl -> C=CC(C)C(Cl)Cl + Cl", "type": "chlorination of a saturated carbon", "delta_h_kcal_per_mol": -27.3}
{"reaction": "C=CC(C)CCl + C=CC=C -> CC(CCl)C1CC=CCC1", "type": "Diels-Alder reaction with 1,3-butadiene", "delta_h_kcal_per_mol": -38.9}
{"reaction": "C=CC(=O)COC + C#N -> C=CC(O)(C#N)COC", "type": "addition of hydrogen cyanide to the carbonyl group", "delta_h_kcal_per_mol": -11.7}
{"reaction": "C=CC(=O)COC + O -> COCC(=O)CCO", "type": "addition of water to the C=C bond", "delta_h_kcal_per_mol": -11.1}
{"reaction": "O=[N+]([O-])CC#CCS + C -> C#CC[N+](=O)[O-] + CCS", "type": "exchange of groups with methane", "delta_h_kcal_per_mol": 4.9}
{"reaction": "O=[N+]([O-])CC#CCS + ClCl -> O=[N+]([O-])C(Cl)C#CCS + Cl", "type": "chlorination of a saturated carbon", "delta_h_kcal_per_mol": -22.1}